**Calculated conformers (isolated molecules, atoms numbered as in the SMILES, hydrogens last, ±0.4 kJ/mol)**

C=C(C)/C=C/P

conformer: shape, energy above the lowest (kJ/mol)
- 1: C1-C2-C4-C5 -180°; C4-C5-P6-H14 -20°, 0.00
- 2: C1-C2-C4-C5 35°; C4-C5-P6-H14 -114°, 12.36
- 3: C1-C2-C4-C5 -36°; C4-C5-P6-H14 -116°, 13.63

C=C(C)/C=C\P

- 1: C1-C2-C4-C5 -41°; C4-C5-P6-H14 -134°, 0.00
- 2: C1-C2-C4-C5 -178°; C4-C5-P6-H14 162°, 0.01
- 3: C1-C2-C4-C5 -41°; C4-C5-P6-H14 -174°, 0.76
- 4: C1-C2-C4-C5 -52°; C4-C5-P6-H14 6°, 8.43
- 5: C1-C2-C4-C5 180°; C4-C5-P6-H14 49°, 12.55

CC#C/C=C/P

- 1: C4-C5-P6-H12 19°, 0.00
- 2: C4-C5-P6-H12 -48°, 8.69